Conformers, computed (gas phase, atoms numbered as in the SMILES, hydrogens last, ±0.1 kcal/mol):

**C=C[C@@H](C[C@H](C=C)c1ccc(F)cc1)C(=C)C**

conformer: shape, relative energy (kcal/mol)
1: C1-C2-C3-C4 -6°; C2-C3-C4-C5 -177°; C3-C4-C5-C6 -175°; C4-C5-C6-C7 -4°; C4-C5-C8-C9 67°, 0.00
2: C1-C2-C3-C4 120°; C2-C3-C4-C5 -65°; C3-C4-C5-C6 -63°; C4-C5-C6-C7 119°; C4-C5-C8-C9 60°, 0.91
3: C1-C2-C3-C4 121°; C2-C3-C4-C5 -67°; C3-C4-C5-C6 -66°; C4-C5-C6-C7 117°; C4-C5-C8-C9 54°, 1.50
4: C1-C2-C3-C4 124°; C2-C3-C4-C5 -61°; C3-C4-C5-C6 -66°; C4-C5-C6-C7 117°; C4-C5-C8-C9 63°, 1.81
5: C1-C2-C3-C4 -100°; C2-C3-C4-C5 -59°; C3-C4-C5-C6 -58°; C4-C5-C6-C7 121°; C4-C5-C8-C9 -118°, 2.35

**C=C[C@H](C[C@H](C=C)C(=C)C)c1ccc(F)cc1**

1: C1-C2-C3-C4 4°; C2-C3-C4-C5 177°; C3-C4-C5-C6 -63°; C4-C5-C6-C7 124°; C4-C5-C8-C9 16°, 0.00
2: C1-C2-C3-C4 -114°; C2-C3-C4-C5 179°; C3-C4-C5-C6 -63°; C4-C5-C6-C7 120°; C4-C5-C8-C9 16°, 0.16
3: C1-C2-C3-C4 -115°; C2-C3-C4-C5 64°; C3-C4-C5-C6 -173°; C4-C5-C6-C7 121°; C4-C5-C8-C9 27°, 1.03
4: C1-C2-C3-C4 12°; C2-C3-C4-C5 70°; C3-C4-C5-C6 -175°; C4-C5-C6-C7 -142°; C4-C5-C8-C9 -127°, 1.46

**C[C@@H](Oc1ccc(B(O)O)cc1NN)OC(F)(F)F**

1: C1-C2-O3-C4 -166°; C2-O3-C4-C5 0°; C6-C7-B8-O9 1°; C7-B8-O9-H26 -180°; C7-B8-O10-H27 -180°, 0.00
2: C1-C2-O3-C4 -168°; C2-O3-C4-C5 -86°; C6-C7-B8-O9 0°; C7-B8-O9-H26 0°; C7-B8-O10-H27 -180°, 0.61
3: C1-C2-O3-C4 43°; C2-O3-C4-C5 63°; C6-C7-B8-O9 -179°; C7-B8-O9-H26 -179°; C7-B8-O10-H27 180°, 1.02
4: C1-C2-O3-C4 -163°; C2-O3-C4-C5 -10°; C6-C7-B8-O9 29°; C7-B8-O9-H26 5°; C7-B8-O10-H27 7°, 1.47
5: C1-C2-O3-C4 -96°; C2-O3-C4-C5 17°; C6-C7-B8-O9 -29°; C7-B8-O9-H26 -6°; C7-B8-O10-H27 -6°, 1.73

**C#C[C@@H]1OCCC[C@@H]1COc1ccccc1OC**

1: C7-C8-C9-O10 163°; C8-C9-O10-C11 163°; C9-O10-C11-C12 105°; C15-C16-O17-C18 -1°; C2 on C3 axial; C9 on C8 equatorial, 0.00
2: C7-C8-C9-O10 -179°; C8-C9-O10-C11 -77°; C9-O10-C11-C12 -8°; C15-C16-O17-C18 0°; C2 on C3 axial; C9 on C8 equatorial, 0.56
3: C7-C8-C9-O10 68°; C8-C9-O10-C11 -167°; C9-O10-C11-C12 -108°; C15-C16-O17-C18 0°; C2 on C3 axial; C9 on C8 equatorial, 0.92
4: C7-C8-C9-O10 177°; C8-C9-O10-C11 -166°; C9-O10-C11-C12 114°; C15-C16-O17-C18 109°; C2 on C3 axial; C9 on C8 equatorial, 1.37
5: C7-C8-C9-O10 65°; C8-C9-O10-C11 -179°; C9-O10-C11-C12 111°; C15-C16-O17-C18 111°; C2 on C3 axial; C9 on C8 equatorial, 2.41

**CSCC(=O)O/N=C\Cc1ccccc1**

1: C1-S2-C3-C4 -67°; S2-C3-C4-O5 91°; C3-C4-O6-N7 173°; C4-O6-N7-C8 -174°; N7-C8-C9-C10 98°, 0.00
2: C1-S2-C3-C4 -65°; S2-C3-C4-O5 94°; C3-C4-O6-N7 179°; C4-O6-N7-C8 -165°; N7-C8-C9-C10 99°, 0.05
3: C1-S2-C3-C4 -69°; S2-C3-C4-O5 98°; C3-C4-O6-N7 -7°; C4-O6-N7-C8 171°; N7-C8-C9-C10 101°, 0.17
4: C1-S2-C3-C4 -67°; S2-C3-C4-O5 96°; C3-C4-O6-N7 -6°; C4-O6-N7-C8 174°; N7-C8-C9-C10 150°, 0.57
5: C1-S2-C3-C4 68°; S2-C3-C4-O5 -89°; C3-C4-O6-N7 -175°; C4-O6-N7-C8 177°; N7-C8-C9-C10 101°, 0.82

**O=C1C=CC=C[C@@H]1c1ccco1**

1: C6-C7-C8-C9 122°, 0.00
2: C6-C7-C8-C9 -126°, 0.05